**Computed reaction energies (gas phase, 298.15 K, ±0.6 kcal/mol)**

reaction: type; ΔH (kcal/mol)
- C#Cc1cc(Cc2ccc(Cl)cc2)ccn1 + hydrogen chloride (Cl) = C#Cc1cc(Cc2ccccc2)ccn1 + chlorine (ClCl): reverse of the chlorination of the aromatic ring; 29.2
- C=Cc1cc(Cc2ccccc2)ccn1 = C#Cc1cc(Cc2ccccc2)ccn1 + hydrogen ([H][H]): reverse of the hydrogenation of the C#C bond to C=C; 44.0
- CCC1(Cl)CC(=O)N(Br)C1 + hydrogen chloride (Cl) = CCC1CC(=O)N(Br)C1 + chlorine (ClCl): reverse of the chlorination of a saturated carbon; 30.5
- CCC1CN(Br)C(=O)C1Cl + hydrogen chloride (Cl) = CCC1CC(=O)N(Br)C1 + chlorine (ClCl): reverse of the chlorination of a saturated carbon; 26.7
- CN(C)CC(=O)OCCCl = C=COC(=O)CN(C)C + hydrogen chloride (Cl): reverse of the addition of hydrogen chloride to the C=C bond; 13.5
- CC(Cl)OC(=O)CN(C)C = C=COC(=O)CN(C)C + hydrogen chloride (Cl): reverse of the addition of hydrogen chloride to the C=C bond; 17.4
- C=CCCC(C=O)c1ccc(N)cc1[N+](=O)[O-] + water (O) = C=CCCC(C=O)c1ccc(N)cc1 + nitric acid (O[N+](=O)[O-]): reverse of the nitration of the aromatic ring with nitric acid; 26.9
- propene (C=CC) + CCC(C=O)c1ccc(N)cc1 = C=CCCC(C=O)c1ccc(N)cc1 + methane (C): reverse of the exchange of groups with methane; -3.4
- C=CC(O)N=C=O + hydrogen chloride (Cl) = C=CC(Cl)N=C=O + water (O): reverse of the exchange of chlorine for hydroxyl; -0.3
- O=C=NC(Cl)CCO = C=CC(Cl)N=C=O + water (O): reverse of the addition of water to the C=C bond; 11.1
- C=CCC(Cl)(B(O)O)C1CC1 = C=CC=C(B(O)O)C1CC1 + hydrogen chloride (Cl): reverse of the addition of hydrogen chloride to the C=C bond; 10.1
- C=CCC(B(O)O)C1CC1 = C=CC=C(B(O)O)C1CC1 + hydrogen ([H][H]): reverse of the hydrogenation of the C=C bond; 22.0
- CN(C)c1cc(Cl)c([N+](=O)[O-])[nH]1 + hydrogen chloride (Cl) = CN(C)c1ccc([N+](=O)[O-])[nH]1 + chlorine (ClCl): reverse of the chlorination of the aromatic ring; 24.5
- CN(C)c1ccc(N)[nH]1 + 2 water (O) = CN(C)c1ccc([N+](=O)[O-])[nH]1 + 3 hydrogen ([H][H]): reverse of the reduction of the nitro group with hydrogen; 103.4
- CS(=O)c1snnc1Br + water (O) = CSc1snnc1Br + hydrogen peroxide (OO): reverse of the oxidation of the sulfur atom with hydrogen peroxide; 47.8
- ClCSc1snnc1Br + hydrogen chloride (Cl) = CSc1snnc1Br + chlorine (ClCl): reverse of the chlorination of a saturated carbon; 26.0